Reaction enthalpies from bond strengths, computed (gas phase, 298.15 K, bond dissociation enthalpies in kcal/mol, from a machine-learned potential, ±0.5 kcal/mol)

CC(=O)c1cccc(O)n1 + OO → Oc1cccc(O)n1 + CC(=O)O: ΔH -79.8 kcal/mol
  broken: C-C in CC(=O)c1cccc(O)n1 94.6, O-O in OO 50.1
  formed: C-O in Oc1cccc(O)n1 115.2, C-O in CC(=O)O 109.3

NCN=CCF + [H][H] → F + CC=NCN: ΔH -24.0 kcal/mol
  broken: F-C in NCN=CCF 99.4, H-H in [H][H] 104.1
  formed: F-H in F 136.3, C-H in CC=NCN 91.2

CC(C=O)[Si](C)(C)C + BrBr → C[Si](C)(C)C(Br)C=O + CBr: ΔH -5.4 kcal/mol
  broken: C-C in CC(C=O)[Si](C)(C)C 81.1, Br-Br in BrBr 46.0
  formed: C-Br in C[Si](C)(C)C(Br)C=O 62.3, C-Br in CBr 70.2

C=CCOC=CCN + [H][H] → C=CCN + C=CCO: ΔH -12.1 kcal/mol
  broken: C-O in C=CCOC=CCN 100.7, H-H in [H][H] 104.1
  formed: C-H in C=CCN 111.3, O-H in C=CCO 105.6